A relaxed molecule: computed positions (Å); atoms in the order of the SMILES, hydrogens last

33
C14H15NO3
O -2.159 3.624 0.134
C -1.407 2.962 -0.537
C -0.245 2.162 0.022
C -0.543 0.705 -0.176
C 0.148 -0.098 -0.995
C -0.091 -1.530 -1.201
C -1.277 -2.162 -0.811
C -1.457 -3.521 -1.007
C -0.437 -4.250 -1.602
N -0.622 -5.689 -1.814
O 0.292 -6.307 -2.340
O -1.680 -6.182 -1.452
C 0.748 -3.660 -2.010
C 0.908 -2.297 -1.810
C 0.023 2.491 1.476
C 0.593 3.881 1.832
C 1.473 3.192 2.899
C 1.262 1.859 2.147
H -1.545 2.883 -1.631
H 0.631 2.416 -0.586
H -1.366 0.309 0.412
H 0.989 0.320 -1.540
H -2.077 -1.588 -0.367
H -2.367 -4.021 -0.716
H 1.515 -4.261 -2.472
H 1.825 -1.818 -2.124
H -0.873 2.298 2.067
H 1.201 4.271 1.014
H -0.109 4.646 2.151
H 0.978 3.180 3.868
H 2.492 3.547 3.024
H 1.123 0.952 2.731
H 2.053 1.689 1.414

Bonds of each atom but hydrogen, with their lengths:
O1: C2 1.206
C2: O1 1.206, C3 1.517, H19 1.105
C3: C2 1.517, C4 1.500, C15 1.515, H20 1.096
C4: C3 1.500, C5 1.339, H21 1.086
C5: C4 1.339, C6 1.466, H22 1.086
C6: C5 1.466, C7 1.399, C14 1.399
C7: C6 1.399, C8 1.385, H23 1.080
C8: C7 1.385, C9 1.388, H24 1.078
C9: C8 1.388, N10 1.466, C13 1.385
N10: C9 1.466, O11 1.222, O12 1.222
O11: N10 1.222
O12: N10 1.222
C13: C9 1.385, C14 1.387, H25 1.078
C14: C6 1.399, C13 1.387, H26 1.081
C15: C3 1.515, C16 1.544, C18 1.544, H27 1.091
C16: C15 1.544, C17 1.545, H28 1.091, H29 1.086
C17: C16 1.545, C18 1.545, H30 1.088, H31 1.086
C18: C15 1.544, C17 1.545, H32 1.088, H33 1.092

Double bonds: O1=C2, C4=C5, N10=O11
Aromatic bonds: C6:C7, C6:C14, C7:C8, C8:C9, C9:C13, C13:C14

SMILES: O=C[C@H](/C=C/c1ccc([N+](=O)[O-])cc1)C1CCC1